**Acidities (calculated, isolated molecules, 298.15 K, ±0.02 eV)**

N#CCNS(=O)(=O)CF:

ion formed: atom | deprotonation enthalpy (eV)
- N#CC[N-]S(=O)(=O)CF: N | 14.202
- N#C[CH-]NS(=O)(=O)CF: C | 15.139
- N#CCNS(=O)(=O)[CH-]F: C | 15.508

NC(CO)CS:

- NC(CO)C[S-]: S | 14.944
- NC(C[O-])CS: O | 15.990
- [NH-]C(CO)CS: N | 16.334

Fc1cnsc1S:

- Fc1cnsc1[S-]: S | 14.041

O=[N+]([O-])C1C=CC=C1:

- O=[N+]([O-])[c-]1cccc1: C | 13.938

CC(O)=CC(C)(C)C:

- CC([O-])=CC(C)(C)C: O | 15.257